Calculated positions (Å), molecules relaxed and distorted. Atoms in the order of the SMILES, hydrogens last

## CO[C@@](O)(F)CO

Relaxed:
atom x y z
C1 -0.121 -1.615 -1.496
O2 -0.674 -0.899 -0.389
C3 0.062 0.156 0.029
O4 1.369 -0.194 0.245
F5 0.055 1.151 -0.963
C6 -0.587 0.774 1.251
O7 0.224 1.830 1.727
H8 0.055 -0.943 -2.333
H9 -0.865 -2.355 -1.767
H10 0.806 -2.103 -1.210
H11 1.757 0.511 0.775
H12 -1.591 1.104 0.992
H13 -0.637 0.025 2.035
H14 0.150 2.557 1.104

0.199 eV higher:
atom x y z
C1 -0.136 -1.639 -1.465
O2 -0.671 -0.890 -0.393
C3 0.042 0.177 0.052
O4 1.356 -0.189 0.255
F5 0.107 1.158 -0.952
C6 -0.589 0.800 1.251
O7 0.215 1.811 1.741
H8 0.090 -0.950 -2.320
H9 -0.819 -2.372 -1.781
H10 0.788 -2.101 -1.216
H11 1.788 0.523 0.728
H12 -1.555 1.106 0.995
H13 -0.642 0.051 2.016
H14 0.144 2.531 1.106

## O/N=C(\Cc1cccs1)c1ccccc1

Relaxed:
atom x y z
O1 -1.890 0.192 -2.669
N2 -1.672 0.876 -1.465
C3 -1.185 0.111 -0.558
C4 -0.885 -1.348 -0.776
C5 0.545 -1.563 -1.186
C6 1.359 -0.730 -1.902
C7 2.656 -1.274 -2.115
C8 2.805 -2.509 -1.555
S9 1.369 -3.014 -0.768
C10 -0.901 0.738 0.750
C11 -1.506 1.947 1.113
C12 -1.228 2.529 2.340
C13 -0.343 1.919 3.225
C14 0.262 0.720 2.872
C15 -0.016 0.131 1.643
H16 -2.274 0.876 -3.221
H17 -1.090 -1.888 0.148
H18 -1.554 -1.732 -1.544
H19 1.035 0.237 -2.259
H20 3.442 -0.769 -2.657
H21 3.674 -3.145 -1.560
H22 -2.196 2.414 0.426
H23 -1.708 3.460 2.611
H24 -0.131 2.375 4.181
H25 0.953 0.240 3.550
H26 0.477 -0.795 1.377

2.396 eV higher:
atom x y z
O1 -1.928 0.264 -2.695
N2 -1.676 0.903 -1.448
C3 -1.135 0.066 -0.530
C4 -0.846 -1.311 -0.838
C5 0.491 -1.553 -1.242
C6 1.403 -0.811 -1.952
C7 2.644 -1.272 -2.127
C8 2.825 -2.514 -1.598
S9 1.241 -3.031 -0.809
C10 -0.871 0.757 0.770
C11 -1.500 1.916 1.145
C12 -1.237 2.574 2.381
C13 -0.378 1.906 3.200
C14 0.300 0.745 2.940
C15 -0.012 0.161 1.597
H16 -2.200 0.862 -3.177
H17 -1.042 -1.944 0.097
H18 -1.476 -1.743 -1.554
H19 1.095 0.193 -2.260
H20 3.406 -0.673 -2.581
H21 3.649 -3.169 -1.605
H22 -2.192 2.438 0.480
H23 -1.798 3.463 2.656
H24 -0.095 2.287 4.156
H25 0.949 0.226 3.587
H26 0.510 -0.782 1.349